A molecule relaxed and distorted: computed positions (Å); atoms in the order of the SMILES, hydrogens last

**CC(=O)OOC(=O)CF**

Relaxed:
14
positions
C -0.022 1.883 2.076
C 0.435 1.055 0.916
O 1.469 0.483 0.777
O -0.588 1.035 -0.013
O -0.214 0.237 -1.140
C -0.375 -1.081 -0.837
O -0.759 -1.517 0.204
C 0.032 -1.946 -2.007
F 0.244 -1.232 -3.155
H -0.760 1.315 2.638
H 0.833 2.098 2.706
H -0.488 2.804 1.733
H 0.951 -2.460 -1.727
H -0.759 -2.674 -2.171

62.5 kJ/mol higher:
14
positions
C -0.022 1.883 2.076
C 0.435 1.055 0.916
O 1.469 0.483 0.777
O -0.465 1.037 0.099
O -0.214 0.237 -1.140
C -0.375 -1.081 -0.837
O -0.759 -1.517 0.204
C 0.032 -1.946 -2.007
F 0.244 -1.232 -3.155
H -0.760 1.315 2.638
H 0.833 2.098 2.706
H -0.488 2.804 1.733
H 0.951 -2.460 -1.727
H -0.759 -2.674 -2.171